# Conformers, computed (isolated molecules, atoms numbered as in the SMILES, hydrogens last, from a machine-learned potential, ±0.1 kcal/mol)

## C#C[C@@H]1COC[C@H]([C@@H](C(C)=O)c2ccc(Br)cc2)C1

conformer: shape | ΔE (kcal/mol)
- 1: C6-C7-C8-C9 63°; C7-C8-C9-C10 -155°; C7-C8-C12-C13 -66°; C2 on C3 equatorial; C8 on C7 equatorial | 0.00
- 2: C6-C7-C8-C9 161°; C7-C8-C9-C10 -169°; C7-C8-C12-C13 -82°; C2 on C3 equatorial; C8 on C7 equatorial | 1.60
- 3: C6-C7-C8-C9 52°; C7-C8-C9-C10 66°; C7-C8-C12-C13 145°; C2 on C3 equatorial; C8 on C7 equatorial | 1.84
- 4: C6-C7-C8-C9 174°; C7-C8-C9-C10 -58°; C7-C8-C12-C13 -77°; C2 on C3 equatorial; C8 on C7 equatorial | 3.20
- 5: C6-C7-C8-C9 -45°; C7-C8-C9-C10 97°; C7-C8-C12-C13 -15°; C2 on C3 equatorial; C8 on C7 equatorial | 4.49

## c1ccc(CCSSCC2CC2)cc1

- 1: C3-C4-C5-C6 68°; C4-C5-C6-S7 69°; C5-C6-S7-S8 -109°; C6-S7-S8-C9 94°; S7-S8-C9-C10 174° | 0.00
- 2: C3-C4-C5-C6 94°; C4-C5-C6-S7 175°; C5-C6-S7-S8 -65°; C6-S7-S8-C9 -90°; S7-S8-C9-C10 59° | 0.13
- 3: C3-C4-C5-C6 -148°; C4-C5-C6-S7 57°; C5-C6-S7-S8 63°; C6-S7-S8-C9 -95°; S7-S8-C9-C10 -66° | 0.31
- 4: C3-C4-C5-C6 91°; C4-C5-C6-S7 -74°; C5-C6-S7-S8 173°; C6-S7-S8-C9 -93°; S7-S8-C9-C10 73° | 0.56
- 5: C3-C4-C5-C6 89°; C4-C5-C6-S7 -178°; C5-C6-S7-S8 69°; C6-S7-S8-C9 88°; S7-S8-C9-C10 67° | 0.85

## CC(=O)N/C=C\OCC(C)(C)C

- 1: C1-C2-N4-C5 179°; C2-N4-C5-C6 -179°; C5-C6-O7-C8 155°; C6-O7-C8-C9 173°; O7-C8-C9-C10 179° | 0.00
- 2: C1-C2-N4-C5 -178°; C2-N4-C5-C6 -180°; C5-C6-O7-C8 162°; C6-O7-C8-C9 177°; O7-C8-C9-C10 -61° | 0.01
- 3: C1-C2-N4-C5 -178°; C2-N4-C5-C6 -179°; C5-C6-O7-C8 168°; C6-O7-C8-C9 180°; O7-C8-C9-C10 180° | 0.03
- 4: C1-C2-N4-C5 -176°; C2-N4-C5-C6 178°; C5-C6-O7-C8 172°; C6-O7-C8-C9 -98°; O7-C8-C9-C10 63° | 0.48

## CP(C)[C@@](O)(C#N)CS

- 1: C1-P2-C4-O5 -64°; P2-C4-O5-H16 -80°; P2-C4-C8-S9 70°; C4-C8-S9-H19 -63° | 0.00
- 2: C1-P2-C4-O5 -167°; P2-C4-O5-H16 -69°; P2-C4-C8-S9 67°; C4-C8-S9-H19 105° | 1.59
- 3: C1-P2-C4-O5 -71°; P2-C4-O5-H16 -43°; P2-C4-C8-S9 177°; C4-C8-S9-H19 -52° | 2.22
- 4: C1-P2-C4-O5 48°; P2-C4-O5-H16 76°; P2-C4-C8-S9 -171°; C4-C8-S9-H19 76° | 3.41
- 5: C1-P2-C4-O5 -54°; P2-C4-O5-H16 68°; P2-C4-C8-S9 -65°; C4-C8-S9-H19 62° | 3.58

## C[C@@H]1C[C@@]2(/C=N/O)[C@H](OCc3ncn[nH]3)C[C@H]2[C@@H](C(=O)O)N1

- 1: C3-C4-C5-N6 22°; C5-N6-O7-H30 176°; C4-C8-O9-C10 93°; C8-O9-C10-C11 -154°; O9-C10-C11-N12 -92°; hydrogen bond N15-H···O7 2.03 Å | 0.00
- 2: C3-C4-C5-N6 15°; C5-N6-O7-H30 179°; C4-C8-O9-C10 -176°; C8-O9-C10-C11 -172°; O9-C10-C11-N12 -163° | 0.82
- 3: C3-C4-C5-N6 -146°; C5-N6-O7-H30 -173°; C4-C8-O9-C10 109°; C8-O9-C10-C11 -61°; O9-C10-C11-N12 102°; C1 on C2 axial; C5 on C4 axial; C8 on C4 axial; C16 on C17 axial; C19 on C18 equatorial | 1.69
- 4: C3-C4-C5-N6 22°; C5-N6-O7-H30 176°; C4-C8-O9-C10 93°; C8-O9-C10-C11 -154°; O9-C10-C11-N12 -92°; hydrogen bond N15-H···O7 2.02 Å | 1.75
- 5: C3-C4-C5-N6 -111°; C5-N6-O7-H30 178°; C4-C8-O9-C10 170°; C8-O9-C10-C11 61°; O9-C10-C11-N12 76° | 2.43

## C[C@@H]1C[C@@]2(/C=N\O)[C@@H](OCc3ncn[nH]3)C[C@@H]2[C@H](C(=O)O)N1

- 1: C3-C4-C5-N6 71°; C5-N6-O7-H30 -179°; C4-C8-O9-C10 -88°; C8-O9-C10-C11 176°; O9-C10-C11-N12 -173° | 0.00
- 2: C3-C4-C5-N6 73°; C5-N6-O7-H30 -179°; C4-C8-O9-C10 -87°; C8-O9-C10-C11 174°; O9-C10-C11-N12 -173° | 0.35
- 3: C3-C4-C5-N6 73°; C5-N6-O7-H30 -178°; C4-C8-O9-C10 -108°; C8-O9-C10-C11 86°; O9-C10-C11-N12 102°; hydrogen bond N15-H···O7 1.88 Å | 0.45
- 4: C3-C4-C5-N6 73°; C5-N6-O7-H30 178°; C4-C8-O9-C10 -87°; C8-O9-C10-C11 -81°; O9-C10-C11-N12 159° | 0.48